## Effects of one substituent (computed, isolated molecules, 298.15 K, from a machine-learned potential, ±0.5 kcal/mol)

### Bond dissociation enthalpy

substituent: molecule | product | bond dissociation enthalpy (kcal/mol)
- phenyl: NC(Cc1ccccc1)Cc1ccccc1 | N[CH]Cc1ccccc1 + [CH2]c1ccccc1 | 72.5
- methoxy: COCC(N)Cc1ccccc1 | [CH2]OC + N[CH]Cc1ccccc1 | 81.2
- isopropyl: CC(C)CC(N)Cc1ccccc1 | [CH2]C(C)C + N[CH]Cc1ccccc1 | 82.5
- chloro: NC(CCl)Cc1ccccc1 | N[CH]Cc1ccccc1 + [CH2]Cl | 83.2
- benzyl: NC(CCc1ccccc1)Cc1ccccc1 | N[CH]Cc1ccccc1 + [CH2]Cc1ccccc1 | 83.6
- bromo: NC(CBr)Cc1ccccc1 | N[CH]Cc1ccccc1 + [CH2]Br | 84.2
- trifluoromethyl: NC(Cc1ccccc1)CC(F)(F)F | N[CH]Cc1ccccc1 + [CH2]C(F)(F)F | 86.3
- methylsulfonyl: CS(=O)(=O)CC(N)Cc1ccccc1 | [CH2]S(C)(=O)=O + N[CH]Cc1ccccc1 | 87.1

- aminomethyl: NCc1ccc2nc[nH]c2c1 | NCc1ccc2n[c][nH]c2c1 + [H] | 115.6
- H: c1ccc2[nH]cnc2c1 | [c]1nc2ccccc2[nH]1 + [H] | 115.7
- acetamido: CC(=O)Nc1ccc2nc[nH]c2c1 | CC(=O)Nc1ccc2n[c][nH]c2c1 + [H] | 115.8
- methoxycarbonyl: COC(=O)c1ccc2nc[nH]c2c1 | COC(=O)c1ccc2n[c][nH]c2c1 + [H] | 115.9
- fluoro: Fc1ccc2nc[nH]c2c1 | Fc1ccc2n[c][nH]c2c1 + [H] | 116.0
- bromo: Brc1ccc2nc[nH]c2c1 | Brc1ccc2n[c][nH]c2c1 + [H] | 116.0
- trifluoromethyl: FC(F)(F)c1ccc2nc[nH]c2c1 | FC(F)(F)c1ccc2n[c][nH]c2c1 + [H] | 116.2
- cyano: N#Cc1ccc2nc[nH]c2c1 | N#Cc1ccc2n[c][nH]c2c1 + [H] | 116.3

### Loss of water

substituent: molecule | product | reaction enthalpy (kcal/mol)
- tert-butyl: CC(C)CC(CO)C(C)(C)C | C=C(CC(C)C)C(C)(C)C + O | 4.7
- 4-fluorophenyl: CC(C)CC(CO)c1ccc(F)cc1 | C=C(CC(C)C)c1ccc(F)cc1 + O | 5.0
- 4-aminophenyl: CC(C)CC(CO)c1ccc(N)cc1 | C=C(CC(C)C)c1ccc(N)cc1 + O | 5.3
- ethynyl: C#CC(CO)CC(C)C | C#CC(=C)CC(C)C + O | 5.9
- mercapto: CC(C)CC(S)CO | C=C(S)CC(C)C + O | 7.3
- H: CC(C)CCCO | C=CCC(C)C + O | 7.5
- aminomethyl: CC(C)CC(CN)CO | C=C(CN)CC(C)C + O | 8.3
- carbamoyl: CC(C)CC(CO)C(N)=O | C=C(CC(C)C)C(N)=O + O | 8.6